Calculated positions (bohr), a relaxed molecule. Atoms in the order of the SMILES, hydrogens last

**CSc1ccc(OO)cc1**

Positions:
C1 4.893 -1.015 -3.957
S2 2.883 1.746 -4.050
C3 0.901 1.086 -1.440
C4 -1.394 -0.150 -1.786
C5 -2.993 -0.657 0.242
C6 -2.257 0.106 2.638
O7 -3.642 -0.275 4.801
O8 -5.985 -1.535 4.215
C9 0.031 1.348 3.037
C10 1.593 1.837 0.996
H11 5.944 -1.089 -2.193
H12 3.778 -2.725 -4.184
H13 6.208 -0.846 -5.527
H14 -1.942 -0.723 -3.669
H15 -4.763 -1.620 -0.034
H16 -7.161 -0.236 4.716
H17 0.544 1.926 4.926
H18 3.360 2.823 1.278

Bonds of each atom but hydrogen, with their lengths:
C1: S2 3.416, H11 2.055, H12 2.054, H13 2.055
S2: C1 3.416, C3 3.343
C3: S2 3.343, C4 2.630, C10 2.641
C4: C3 2.630, C5 2.632, H14 2.043
C5: C4 2.632, C6 2.620, H15 2.034
C6: C5 2.620, O7 2.597, C9 2.634
O7: C6 2.597, O8 2.724
O8: O7 2.724, H16 1.822
C9: C6 2.634, C10 2.616, H17 2.041
C10: C3 2.641, C9 2.616, H18 2.043

Angles: C1–S2–C3 100°, S2–C3–C4 120°, S2–C3–C10 121°, C4–C3–C10 119°, C3–C4–C5 121°, C4–C5–C6 119°, C5–C6–O7 125°, C5–C6–C9 121°, O7–C6–C9 114°, C6–O7–O8 110°, C6–C9–C10 119°, C3–C10–C9 121°